## Computed tautomeric equilibria (isolated molecules, 298.15 K, machine-learned potential, ±0.5 kcal/mol)

{"tautomer_a": "NC(=O)N1CCOC(F)C1", "tautomer_b": "N=C(O)N1CCOC(F)C1", "delta_h_a_to_b_kcal_per_mol": 15.0, "delta_g_a_to_b_kcal_per_mol": 15.1}
{"tautomer_a": "NC(=O)N1CCOC(S)C1", "tautomer_b": "N=C(O)N1CCOC(S)C1", "delta_h_a_to_b_kcal_per_mol": 15.0, "delta_g_a_to_b_kcal_per_mol": 14.8}
{"tautomer_a": "NC(=O)N1CCOCC1", "tautomer_b": "N=C(O)N1CCOCC1", "delta_h_a_to_b_kcal_per_mol": 14.6, "delta_g_a_to_b_kcal_per_mol": 14.9}
{"tautomer_a": "NCC1CN(C(N)=O)CCO1", "tautomer_b": "N=C(O)N1CCOC(CN)C1", "delta_h_a_to_b_kcal_per_mol": 15.6, "delta_g_a_to_b_kcal_per_mol": 15.9}